# Computed conformers (gas phase, atoms numbered as in the SMILES, hydrogens last, ±0.1 kcal/mol)

## OCCN[C@@H]1CCCCN1C#C[C@H]1CCCCN1

conformer	shape	energy above the lowest (kcal/mol)
1	H19-O1-C2-C3 36°; O1-C2-C3-N4 -59°; C2-C3-N4-C5 149°; C3-N4-C5-C6 52°; C12 on C13 axial; hydrogen bond O1-H···N4 2.25 Å	0.00
2	H19-O1-C2-C3 -42°; O1-C2-C3-N4 58°; C2-C3-N4-C5 -168°; C3-N4-C5-C6 70°; C12 on C13 equatorial; hydrogen bond O1-H···N4 2.25 Å	0.55
3	H19-O1-C2-C3 -42°; O1-C2-C3-N4 58°; C2-C3-N4-C5 -168°; C3-N4-C5-C6 70°; hydrogen bond O1-H···N4 2.26 Å	0.71
4	H19-O1-C2-C3 67°; O1-C2-C3-N4 -74°; C2-C3-N4-C5 65°; C3-N4-C5-C6 50°; hydrogen bond O1-H···N10 1.96 Å	0.73
5	H19-O1-C2-C3 41°; O1-C2-C3-N4 -51°; C2-C3-N4-C5 -101°; C3-N4-C5-C6 65°; C12 on C13 equatorial; hydrogen bond O1-H···N4 2.21 Å	1.23

## OCCN[C@@H]1Cc2nc(Cl)ccc2[C@@H]1N(C/C=N/O)CC(F)(F)F

conformer	shape	energy above the lowest (kcal/mol)
1	H25-O1-C2-C3 -80°; O1-C2-C3-N4 66°; C2-C3-N4-C5 -168°; C3-N4-C5-C6 -80°; C13-C14-N15-C16 139°; hydrogen bond N4-H···N18 2.13 Å; hydrogen bond O19-H···O1 1.98 Å	0.00
2	H25-O1-C2-C3 178°; O1-C2-C3-N4 57°; C2-C3-N4-C5 64°; C3-N4-C5-C6 -91°; C13-C14-N15-C16 164°	1.31
3	H25-O1-C2-C3 67°; O1-C2-C3-N4 -180°; C2-C3-N4-C5 -174°; C3-N4-C5-C6 -54°; C13-C14-N15-C16 99°	3.15
4	H25-O1-C2-C3 71°; O1-C2-C3-N4 -62°; C2-C3-N4-C5 91°; C3-N4-C5-C6 -144°; C13-C14-N15-C16 -62°	4.39
5	H25-O1-C2-C3 -68°; O1-C2-C3-N4 -54°; C2-C3-N4-C5 -60°; C3-N4-C5-C6 -59°; C13-C14-N15-C16 -69°	4.45

## OCCN[C@@H]1Cc2nc(Cl)ccc2[C@H]1N(C/C=N/O)CC(F)(F)F

conformer	shape	energy above the lowest (kcal/mol)
1	H25-O1-C2-C3 34°; O1-C2-C3-N4 -58°; C2-C3-N4-C5 173°; C3-N4-C5-C6 52°; C13-C14-N15-C16 -94°; hydrogen bond O1-H···N4 2.25 Å; hydrogen bond O19-H···O1 1.87 Å	0.00
2	H25-O1-C2-C3 -41°; O1-C2-C3-N4 58°; C2-C3-N4-C5 -167°; C3-N4-C5-C6 70°; C13-C14-N15-C16 64°; hydrogen bond O1-H···N4 2.24 Å; hydrogen bond N4-H···N18 2.29 Å	2.48
3	H25-O1-C2-C3 34°; O1-C2-C3-N4 -52°; C2-C3-N4-C5 -81°; C3-N4-C5-C6 -75°; C13-C14-N15-C16 -167°; hydrogen bond O1-H···N4 2.16 Å	4.49
4	H25-O1-C2-C3 -45°; O1-C2-C3-N4 58°; C2-C3-N4-C5 -163°; C3-N4-C5-C6 -165°; C13-C14-N15-C16 -167°; hydrogen bond O1-H···N4 2.28 Å	4.66
5	H25-O1-C2-C3 -171°; O1-C2-C3-N4 64°; C2-C3-N4-C5 -174°; C3-N4-C5-C6 -171°; C13-C14-N15-C16 -49°	5.17

## OCCN[C@@H]1Cc2nc(Cl)ccc2[C@H]1N(C/C=N\O)CC(F)(F)F

conformer	shape	energy above the lowest (kcal/mol)
1	H25-O1-C2-C3 -116°; O1-C2-C3-N4 72°; C2-C3-N4-C5 -73°; C3-N4-C5-C6 -68°; C13-C14-N15-C16 55°; hydrogen bond O1-H···N18 2.07 Å	0.00
2	H25-O1-C2-C3 -46°; O1-C2-C3-N4 57°; C2-C3-N4-C5 -160°; C3-N4-C5-C6 -167°; C13-C14-N15-C16 51°; hydrogen bond O1-H···N4 2.26 Å	0.39
3	H25-O1-C2-C3 -70°; O1-C2-C3-N4 -175°; C2-C3-N4-C5 -173°; C3-N4-C5-C6 -53°; C13-C14-N15-C16 -159°	0.47
4	H25-O1-C2-C3 -67°; O1-C2-C3-N4 179°; C2-C3-N4-C5 -176°; C3-N4-C5-C6 -167°; C13-C14-N15-C16 -169°	0.80

## OCCNC[C@@H](Nc1cncnn1)c1cnns1

conformer	shape	energy above the lowest (kcal/mol)
1	H19-O1-C2-C3 179°; O1-C2-C3-N4 -78°; C2-C3-N4-C5 69°; C3-N4-C5-C6 63°; N4-C5-C6-N7 -74°; hydrogen bond N7-H···O1 1.96 Å	0.00
2	H19-O1-C2-C3 -173°; O1-C2-C3-N4 61°; C2-C3-N4-C5 -179°; C3-N4-C5-C6 -108°; N4-C5-C6-N7 -60°	0.28
3	H19-O1-C2-C3 46°; O1-C2-C3-N4 -60°; C2-C3-N4-C5 163°; C3-N4-C5-C6 -83°; N4-C5-C6-N7 178°	1.14
4	H19-O1-C2-C3 -75°; O1-C2-C3-N4 -62°; C2-C3-N4-C5 171°; C3-N4-C5-C6 -179°; N4-C5-C6-N7 64°	1.25
5	H19-O1-C2-C3 71°; O1-C2-C3-N4 177°; C2-C3-N4-C5 178°; C3-N4-C5-C6 -175°; N4-C5-C6-N7 54°; hydrogen bond N7-H···N4 2.24 Å	1.71

## OCCNCc1cc(/C=N/OC#CF)c(F)o1

conformer	shape	energy above the lowest (kcal/mol)
1	H18-O1-C2-C3 -42°; O1-C2-C3-N4 58°; C2-C3-N4-C5 -169°; C3-N4-C5-C6 -56°; N4-C5-C6-C7 118°; hydrogen bond O1-H···N4 2.28 Å	0.00
2	H18-O1-C2-C3 -43°; O1-C2-C3-N4 59°; C2-C3-N4-C5 -165°; C3-N4-C5-C6 74°; N4-C5-C6-C7 -116°; hydrogen bond O1-H···N4 2.28 Å	0.79
3	H18-O1-C2-C3 37°; O1-C2-C3-N4 -54°; C2-C3-N4-C5 -80°; C3-N4-C5-C6 -174°; N4-C5-C6-C7 -114°; hydrogen bond O1-H···N4 2.21 Å	1.10
4	H18-O1-C2-C3 35°; O1-C2-C3-N4 -53°; C2-C3-N4-C5 -77°; C3-N4-C5-C6 -64°; N4-C5-C6-C7 -97°; hydrogen bond O1-H···N4 2.20 Å	1.25
5	H18-O1-C2-C3 171°; O1-C2-C3-N4 -63°; C2-C3-N4-C5 174°; C3-N4-C5-C6 72°; N4-C5-C6-C7 -117°	1.45